Geometry, calculated (gas phase, Å, at the energy minimum)

18
C6H9FO2
H 1.970 0.301 -0.368
H -1.235 0.668 -1.528
H 1.184 1.752 -0.925
H 1.167 2.653 1.439
C 1.836 1.846 1.148
C -1.099 -2.406 -0.020
H -2.454 -0.810 0.142
H -2.359 -1.533 -1.455
C -0.042 0.442 0.203
O -0.546 0.393 1.303
C -1.763 -1.199 -0.605
F -2.011 -3.290 0.431
O 0.058 -2.643 0.059
C 1.290 1.099 -0.054
C -0.742 -0.155 -1.005
H 2.813 2.270 0.923
H 1.933 1.179 2.000
H -0.001 -0.568 -1.689

Structure: CCC(=O)CCC(=O)F

28
C10H13NO3S
H -0.240 0.357 2.158
N -0.222 -1.306 0.908
C 0.421 -2.589 0.691
H 1.060 0.621 -0.843
O -1.747 -1.693 -0.719
H 3.426 1.690 -1.247
H -1.027 1.199 0.334
S 3.092 0.506 2.127
H -2.360 0.505 1.251
C 1.672 0.237 1.195
H 1.429 -2.446 0.299
H -0.169 -3.153 -0.021
C -1.260 -0.937 0.109
C 0.457 -0.404 1.813
H 4.904 1.610 0.925
C -2.040 0.882 -2.144
C 1.827 0.693 -0.085
H -3.558 0.043 -0.935
H -2.318 0.910 -3.984
C 3.897 1.245 0.810
H -3.258 1.756 -0.669
H 0.482 -3.134 1.634
C -2.777 0.791 -0.837
O -2.872 0.834 -3.198
H 0.754 -0.975 2.696
O -0.849 1.021 -2.264
C -1.829 0.463 0.299
C 3.108 1.273 -0.304

Structure: CN(Cc1cccs1)C(=O)CCC(=O)O

42
C11H20BN5O4S
H 1.538 -3.509 -1.372
C 0.109 -0.283 0.930
H -0.173 -1.656 -0.701
H -2.346 -2.563 0.090
H 3.174 -0.501 -1.228
C -1.996 0.918 0.225
H -3.628 2.573 2.820
C 2.043 -2.719 1.041
B 2.474 -2.136 -0.380
N 2.365 1.259 -2.105
H 2.289 -2.054 1.865
H -3.649 2.958 1.013
H -0.170 -0.179 1.979
H -2.394 -0.551 -1.295
C -2.469 1.310 1.594
H -2.135 0.711 2.433
C 1.499 2.316 0.033
O -0.147 -3.180 2.430
C -1.955 -1.634 0.505
N 1.512 2.587 -3.468
C -2.572 -0.438 -0.222
H -3.652 -0.434 -0.075
N 1.111 3.080 -2.309
O 3.149 -0.965 -0.379
H -2.359 1.678 -0.476
C -3.291 2.334 1.823
C -0.438 -1.583 0.358
H 1.275 3.004 -4.353
C 1.663 2.224 -1.457
O 2.103 -2.744 -1.535
H -2.207 -1.619 1.566
H 1.841 3.295 0.363
H -0.442 2.900 0.203
H 2.472 -3.704 1.236
O 0.078 -4.122 0.139
S 0.302 -3.043 1.075
H -0.250 0.646 -0.949
N 0.136 2.129 0.513
H 2.155 1.571 0.480
C -0.468 0.868 0.109
H 1.194 -0.253 0.872
N 2.259 1.510 -3.387

Structure: C=C[C@@H]1CC[C@H](S(=O)(=O)CB(O)O)C[C@@H]1NCc1nn[nH]n1

42
C11H20BN5O4S
O 4.538 3.370 -2.336
H 5.185 3.505 -3.033
H -2.778 1.560 -0.887
H -0.875 0.826 -2.304
H 0.732 0.769 0.292
O 1.588 0.173 -3.041
N 1.135 -1.046 4.595
H 1.085 -0.638 6.605
O 3.715 1.785 -3.867
C 0.074 -1.287 3.838
H -1.763 1.479 0.550
H -0.437 2.237 -1.356
H 3.029 1.111 -3.968
H -4.806 -1.543 -0.737
C 2.474 2.140 -1.613
C -4.122 -1.557 -1.576
H -3.142 -0.479 0.533
C 0.120 -1.595 2.384
B 3.638 2.411 -2.673
C -1.947 1.026 -0.425
H 2.791 2.367 -0.597
H -4.478 -1.989 -2.500
C -0.695 1.180 -1.288
H -1.715 -0.773 2.228
H 1.126 -1.387 2.023
C 0.074 -1.099 -0.558
N -0.750 -0.950 5.776
O 2.938 -0.347 -1.026
H -0.067 -2.670 2.244
C -2.890 -1.060 -1.472
H -0.142 -1.506 -1.547
C 0.453 0.376 -0.688
H 1.619 2.767 -1.873
N -1.082 -1.231 4.543
N -0.859 -0.773 1.683
N 0.562 -0.852 5.773
H 0.911 -1.669 -0.160
C -2.344 -0.443 -0.217
H -2.240 -1.092 -2.340
S 1.940 0.463 -1.666
C -1.157 -1.249 0.334
H -1.436 -2.313 0.344

Structure: C=C[C@@H]1CC[C@H](S(=O)(=O)CB(O)O)C[C@H]1NCc1nn[nH]n1

23
C8H13ClO
O 2.261 1.358 0.998
C -0.747 0.886 -0.041
C 0.196 -1.520 -1.435
H -2.429 0.720 -1.393
H 1.384 1.876 3.311
H 1.652 0.050 -1.129
H -0.427 0.110 -2.690
H 1.892 -1.351 -0.111
C 0.350 -0.002 0.565
H -2.203 -0.680 -0.352
C -0.878 -0.625 -2.023
H -1.329 1.371 0.744
H -0.266 1.678 -0.621
H -0.136 -0.748 1.205
H 0.953 0.156 3.419
C 0.803 1.080 2.857
H 0.756 -2.001 -2.237
Cl -1.981 -1.589 -3.061
C -1.676 0.076 -0.941
C 1.127 -0.705 -0.541
H -0.261 1.313 2.902
H -0.289 -2.310 -0.857
C 1.247 0.859 1.434

Structure: CC(=O)[C@H]1CC[C@H](Cl)CC1

22
C7H11NO2Si
N -1.431 0.759 0.272
H 2.618 -1.033 -2.895
H -0.777 2.200 -1.045
C -0.139 0.323 -1.756
C -0.740 0.354 2.564
H 0.344 -2.534 -3.069
H -2.084 1.175 -1.652
C 1.624 -0.771 -2.579
H 0.537 -1.847 1.533
Si 0.599 -0.962 2.714
C 1.193 0.452 -1.970
H 1.927 -0.333 2.795
H 0.354 -1.762 3.930
C 0.520 -1.548 -2.681
C -0.569 1.106 1.273
H -1.991 -0.065 0.400
C -1.152 1.182 -1.091
O -0.570 -0.901 -2.184
O 0.296 1.950 1.119
H -0.627 1.058 3.388
H 1.789 1.307 -1.704
H -1.723 -0.112 2.639

Structure: O=C(C[SiH3])NCc1ccco1